Enthalpies of isomers, calculated (isolated molecules, 298.15 K)

**C6H8O3S (±0.009 eV)**

isomer: relative enthalpy (eV)
- CS[C@@H]1C[C@@H](C=O)C(=O)O1: 0.000
- CS[C@@H]1C[C@H](C=O)C(=O)O1: 0.051

**C10H11N5O (±0.011 eV)**

- OCCn1ncnc1/C=N\c1cccnc1: 0.218
- OCCn1ncnc1/C=N/c1cccnc1: 0.000

**C8H7NO (±0.009 eV)**

- N#C[C@@H]1C[C@H]1c1ccco1: 0.000
- N#C[C@@H]1C[C@@H]1c1ccco1: 0.096

**C5H9BrO (±0.007 eV)**

- O[C@@H]1CC[C@H](Br)C1: 0.000
- O[C@@H]1CC[C@@H](Br)C1: 0.014

**C3H5F3O2 (±0.016 eV)**

- COCOC(F)(F)F: 0.769
- COOCC(F)(F)F: 3.326
- C[C@@H](OO)C(F)(F)F: 2.855
- OCOCC(F)(F)F: 0.710
- CC(O)(O)C(F)(F)F: 0.000

**C12H20FNO2S (±0.012 eV)**

- CCO[C@@H]1C[C@H]2CS[C@@H](NC(C)=O)C[C@@]2(F)C1: 0.149
- CCO[C@@H]1C[C@H]2CS[C@H](NC(C)=O)C[C@@]2(F)C1: 0.135
- CCO[C@@H]1C[C@@H]2CS[C@@H](NC(C)=O)C[C@]2(F)C1: 0.030
- CCO[C@@H]1C[C@H]2CS[C@@H](NC(C)=O)C[C@]2(F)C1: 0.000